Bond dissociation enthalpies of CC(=O)N(C)CCCO (computed, isolated molecules, 298.15 K, from a machine-learned potential, ±0.02 eV)

| bond | radicals formed | bond dissociation enthalpy (eV) |
| --- | --- | --- |
| O-H | CC(=O)N(C)CCC[O] + hydrogen atom ([H]) | 4.689 |
| C-H | CC(=O)N(C)C[CH]CO + hydrogen atom ([H]) | 4.368 |
| C-H | CC(=O)N(C)[CH]CCO + hydrogen atom ([H]) | 4.282 |
| C-H | [CH2]C(=O)N(C)CCCO + hydrogen atom ([H]) | 4.282 |
| C-O | [CH2]CCN(C)C(C)=O + hydroxyl radical ([OH]) | 4.275 |
| C-H | CC(=O)N(C)CC[CH]O + hydrogen atom ([H]) | 4.110 |
| C-N | C[N]C(C)=O + [CH2]CCO | 4.094 |
| C-N | acetyl radical (C[C]=O) + C[N]CCCO | 4.002 |
| C-H | [CH2]N(CCCO)C(C)=O + hydrogen atom ([H]) | 3.986 |
| C-C | [CH2]CN(C)C(C)=O + [CH2]O | 3.984 |
| C-N | CC(=O)[N]CCCO + methyl radical ([CH3]) | 3.886 |
| C-C | methyl radical ([CH3]) + CN([C]=O)CCCO | 3.798 |
| C-C | [CH2]N(C)C(C)=O + [CH2]CO | 3.732 |